## Calculated conformers (isolated molecules, atoms numbered as in the SMILES, hydrogens last, from a machine-learned potential, ±0.4 kJ/mol)

### O/N=C/c1c(F)n[nH]c1Cl

conformer	shape	ΔE (kJ/mol)
1	H11-O1-N2-C3 -180°; N2-C3-C4-C5 -179°	0.0
2	H11-O1-N2-C3 -180°; N2-C3-C4-C5 0°	0.6

13
O/N=C/c1c(F)n[nH]c1Cl conformer 1, 0.0 kJ/mol
O 2.8943 0.4397 1.5676
N 1.9900 0.0269 0.5853
C 0.8059 0.3867 0.9048
C -0.3216 0.0787 0.0516
C -1.6685 0.4289 0.2841
F -2.1038 1.1021 1.3319
N -2.5082 0.0340 -0.6395
N -1.7049 -0.6024 -1.5223
C -0.4114 -0.5986 -1.1532
Cl 0.7709 -1.3373 -2.1125
H 3.7333 0.1227 1.2266
H 0.6200 0.9320 1.8255
H -2.0959 -1.0134 -2.3497

13
O/N=C/c1c(F)n[nH]c1Cl conformer 2, 0.6 kJ/mol
O 0.5817 -3.2064 -0.7620
N -0.1950 -2.0878 -0.4509
C 0.5572 -1.0682 -0.2827
C -0.0127 0.2179 0.0508
C -1.3520 0.6274 0.2567
F -2.4130 -0.1415 0.1775
N -1.4889 1.8970 0.5494
N -0.2175 2.3602 0.5421
C 0.6759 1.3985 0.2525
Cl 2.3409 1.7216 0.1770
H -0.0785 -3.8953 -0.8645
H 1.6361 -1.1491 -0.3866
H -0.0343 3.3258 0.7407

### O/N=C\c1c(F)n[nH]c1Cl

conformer	shape	ΔE (kJ/mol)
1	H11-O1-N2-C3 -180°; N2-C3-C4-C5 -34°	0.0
2	H11-O1-N2-C3 -178°; N2-C3-C4-C5 141°	0.2

13
O/N=C\c1c(F)n[nH]c1Cl conformer 1, 0.0 kJ/mol
O -2.0763 0.6398 1.3279
N -2.4118 0.1712 0.0617
C -1.3747 -0.1282 -0.6247
C 0.0278 -0.0232 -0.2484
C 0.7669 0.8816 0.5544
F 0.3020 1.9327 1.1874
N 2.0544 0.6348 0.5959
N 2.1943 -0.4554 -0.1915
C 1.0266 -0.8605 -0.7126
Cl 0.9272 -2.2036 -1.7466
H -2.9347 0.8173 1.7183
H -1.6009 -0.5385 -1.5999
H 3.0992 -0.8679 -0.3218

13
O/N=C\c1c(F)n[nH]c1Cl conformer 2, 0.2 kJ/mol
O -2.1844 -0.3127 -1.0210
N -2.3438 0.4165 0.1555
C -1.2261 0.6375 0.7377
C 0.1100 0.2319 0.3223
C 1.2744 1.0214 0.4475
F 1.3009 2.2499 0.9272
N 2.3758 0.4533 0.0290
N 1.9473 -0.7642 -0.3750
C 0.6222 -0.9373 -0.2159
Cl -0.0839 -2.4364 -0.5664
H -3.0839 -0.3662 -1.3517
H -1.3143 1.2455 1.6279
H 2.6059 -1.4391 -0.7172

### C1CSC[C@@H]2[C@@H](C1)CC[C@@H]2OCc1nnn[nH]1

conformer	shape	ΔE (kJ/mol)
1	C9-C10-O11-C12 80°; C10-O11-C12-C13 -174°; O11-C12-C13-N14 -174°	0.0
2	C9-C10-O11-C12 41°; C10-O11-C12-C13 -109°; O11-C12-C13-N14 164°	0.6
3	C9-C10-O11-C12 80°; C10-O11-C12-C13 174°; O11-C12-C13-N14 173°	0.7

### CN(c1noc(F)n1)c1ccnn1C#C[C@@H]1CC[C@H]2CCCC[C@H]21

conformer	shape	ΔE (kJ/mol)
1	C1-N2-C3-N4 -6°; C1-N2-C9-C10 85°; C18 on C19 equatorial; C16 on C24 axial	0.0
2	C1-N2-C3-N4 151°; C1-N2-C9-C10 -39°; C18 on C19 equatorial; C16 on C24 axial	5.0
3	C1-N2-C3-N4 -4°; C1-N2-C9-C10 -109°; C18 on C19 equatorial; C16 on C24 axial	7.8
4	C1-N2-C3-N4 4°; C1-N2-C9-C10 108°; C18 on C19 axial; C16 on C24 equatorial	9.6
5	C1-N2-C3-N4 162°; C1-N2-C9-C10 -112°; C18 on C19 equatorial; C16 on C24 axial	10.7

### CP(C)[C@@]12CCCC[C@@H]1N(C(F)(F)F)CC2

conformer	shape	ΔE (kJ/mol)
1	C1-P2-C4-C5 -178°; C9-N10-C11-F12 -55°; P2 on C4 axial; C16 on C4 equatorial; N10 on C9 axial	0.0
2	C1-P2-C4-C5 56°; C9-N10-C11-F12 46°; P2 on C4 equatorial; C16 on C4 axial; N10 on C9 equatorial	4.3
3	C1-P2-C4-C5 65°; C9-N10-C11-F12 -53°; P2 on C4 axial; C16 on C4 equatorial; N10 on C9 axial	5.6
4	C1-P2-C4-C5 -87°; C9-N10-C11-F12 68°; P2 on C4 axial; C16 on C4 equatorial; N10 on C9 axial	9.6
5	C1-P2-C4-C5 65°; C9-N10-C11-F12 -60°	11.3

### N#C[C@@H]1CC[C@@H](N)[C@@H](C2CC2)C1

conformer	shape	ΔE (kJ/mol)
1	C5-C6-N7-H19 -56°; C6-C8-C9-C10 -146°; C2 on C3 axial; N7 on C6 axial; C9 on C8 equatorial	0.0
2	C5-C6-N7-H19 -171°; C6-C8-C9-C10 -147°; C2 on C3 axial; N7 on C6 axial; C9 on C8 equatorial	6.6
3	C5-C6-N7-H19 -65°; C6-C8-C9-C10 -95°; C2 on C3 equatorial; N7 on C6 equatorial; C9 on C8 axial	12.2
4	C5-C6-N7-H19 61°; C6-C8-C9-C10 170°; C2 on C3 axial; N7 on C6 axial; C9 on C8 equatorial	14.6
5	C5-C6-N7-H19 -58°; C6-C8-C9-C10 61°; C2 on C3 axial; N7 on C6 axial; C9 on C8 equatorial	19.1